# Electron affinities of radicals, computed (gas phase, 298.15 K, ±0.02 eV)

radical,anion,electron affinity (eV)
[C]#CC(C)(C)CCC,[C-]#CC(C)(C)CCC,2.956